## Geometry, calculated (gas phase, Å, at the energy minimum)

### N#Cc1ccc([C@@H]2C[C@H]2C(F)(F)F)cc1, C11H8F3N

Rotational constants (GHz): 1.928, 0.239, 0.224

23
N#Cc1ccc([C@@H]2C[C@H]2C(F)(F)F)cc1
C 3.9733 -0.7365 1.9817
C -2.0002 0.7323 -0.3777
H 3.7247 0.2089 -0.4949
C -1.2585 1.1840 -1.6025
C -0.8969 -0.1144 -0.9411
H 1.5224 -1.3306 2.8399
H -1.2228 -1.0046 -1.4641
C 1.5931 0.0928 -0.7507
C 0.3570 -0.7736 1.1220
C 2.7798 -0.0644 -0.0491
C 0.3729 -0.2578 -0.1745
F -3.6340 -0.3669 -1.6579
H -0.5876 -1.0451 1.5741
H -1.8104 1.2541 0.5489
F -3.7218 -0.5940 0.4841
N 4.9602 -0.8628 2.5745
H 1.6114 0.4936 -1.7550
H -0.5881 2.0199 -1.4741
H -1.7768 1.1382 -2.5473
C 1.5352 -0.9351 1.8349
C -3.4075 0.2631 -0.4977
C 2.7508 -0.5788 1.2477
F -4.2762 1.2776 -0.4213

### N#Cc1ccc([C@@H]2C[C@@H]2[C@@H]2CO2)cc1, C12H11NO

Rotational constants (GHz): 1.568, 0.391, 0.366

25
N#Cc1ccc([C@@H]2C[C@@H]2[C@@H]2CO2)cc1
C -0.4363 -2.2767 -1.3170
H -1.4729 1.1704 2.6431
H -2.4597 0.9742 0.4181
C -1.3784 0.9282 0.4462
H 2.3509 0.4365 3.3022
C 0.4542 0.2924 2.1745
C 1.6595 0.9641 2.6588
H -1.2718 3.0777 1.0203
H -0.5768 -3.3408 -1.1955
N 1.3038 -3.4624 -4.1155
H 1.6519 2.0442 2.7389
C 0.8544 -2.7159 -3.3521
H 0.3025 2.3617 0.4186
C -0.7819 -0.0058 -0.5500
C -0.6762 2.1953 0.8454
C -0.9690 -1.3819 -0.4024
C -0.0542 0.4592 -1.6432
O 1.5841 0.4641 1.3200
H 1.0493 -0.0585 -3.4135
H 0.2961 -0.7381 2.4760
C 0.4838 -0.4235 -2.5686
C 0.2955 -1.7959 -2.4048
H -1.5329 -1.7535 0.4432
H 0.0971 1.5221 -1.7676
C -0.7730 1.0629 1.8249